**Bond dissociation enthalpies of CN(C)C1NCCS1 (calculated, isolated molecules, 298.15 K, ±1.9 kJ/mol)**

| bond | radicals formed | bond dissociation enthalpy (kJ/mol) |
| --- | --- | --- |
| N-H | CN(C)C1[N]CCS1 + hydrogen atom ([H]) | 398.1 |
| C-H | [CH2]N(C)C1NCCS1 + hydrogen atom ([H]) | 392.9 |
| C-H | CN(C)C1NC[CH]S1 + hydrogen atom ([H]) | 386.8 |
| C-H | CN(C)C1N[CH]CS1 + hydrogen atom ([H]) | 384.9 |
| C-H | CN(C)[C]1NCCS1 + hydrogen atom ([H]) | 373.8 |
| C-N | methyl radical ([CH3]) + C[N]C1NCCS1 | 324.4 |
| C-N | C[N]C + [CH]1NCCS1 | 310.8 |